# Electron affinities of radicals (computed, gas phase, 298.15 K, ±0.02 eV)

{"radical": "[O]C1C=CCC=C1", "anion": "[O-]C1C=CCC=C1", "electron_affinity_ev": 2.025}
{"radical": "[O]C1C=CC(CF)C=C1", "anion": "[O-]C1C=CC(CF)C=C1", "electron_affinity_ev": 2.252}
{"radical": "[O]C1C=CC(c2cccs2)C=C1", "anion": "[O-]C1C=CC(c2cccs2)C=C1", "electron_affinity_ev": 2.279}
{"radical": "[O]C1C=CC(c2ccccc2)C=C1", "anion": "[O-]C1C=CC(c2ccccc2)C=C1", "electron_affinity_ev": 2.290}
{"radical": "[O]CC1C=CC(F)C=C1", "anion": "[O-]CC1C=CC(F)C=C1", "electron_affinity_ev": 2.331}
{"radical": "[S]C1C=CC(c2cccs2)C=C1", "anion": "[S-]C1C=CC(c2cccs2)C=C1", "electron_affinity_ev": 2.480}